**Reaction enthalpies from bond strengths, computed (isolated molecules, 298.15 K, bond dissociation enthalpies in kJ/mol, machine-learned potential, ±2 kJ/mol)**

C=CC(CC(C)=O)OC(C)=N + hydrogen bromide (Br) -> CC(=N)Br + C=CC(O)CC(C)=O
Broken: C-O in C=CC(CC(C)=O)OC(C)=N 409.5, Br-H in hydrogen bromide (Br) 364.7
Formed: C-Br in CC(=N)Br 300.8, O-H in C=CC(O)CC(C)=O 453.6
ΔH = 774.2 - 754.4 = 19.8 kJ/mol

C=CC(CCl)OC(C)=N + hydrogen sulfide (S) -> C=CC(S)CCl + CC(=N)O
Broken: C-O in C=CC(CCl)OC(C)=N 276.1, S-H in hydrogen sulfide (S) 380.5
Formed: C-S in C=CC(S)CCl 250.9, O-H in CC(=N)O 421.8
ΔH = 656.6 - 672.7 = -16.1 kJ/mol